Bond dissociation enthalpy by substituent, computed (isolated molecules, 298.15 K, from a machine-learned potential, ±0.02 eV)

substituent: molecule, product, bond dissociation enthalpy (eV)
dimethylphosphino: COC(=O)c1ccc(P(C)C)cc1, COC(=O)c1[c]cc(P(C)C)cc1 + [H], 4.914
methoxy: COC(=O)c1ccc(OC)cc1, COC(=O)c1[c]cc(OC)cc1 + [H], 4.921
phenoxy: COC(=O)c1ccc(Oc2ccccc2)cc1, COC(=O)c1[c]cc(Oc2ccccc2)cc1 + [H], 4.924
vinyl: C=Cc1ccc(C(=O)OC)cc1, C=Cc1c[c]c(C(=O)OC)cc1 + [H], 4.927
H: COC(=O)c1ccccc1, COC(=O)c1[c]cccc1 + [H], 4.929
2-oxopropyl: COC(=O)c1ccc(CC(C)=O)cc1, COC(=O)c1[c]cc(CC(C)=O)cc1 + [H], 4.932
carbamoyl: COC(=O)c1ccc(C(N)=O)cc1, COC(=O)c1[c]cc(C(N)=O)cc1 + [H], 4.938
formyl: COC(=O)c1ccc(C=O)cc1, COC(=O)c1[c]cc(C=O)cc1 + [H], 4.938
fluoro: COC(=O)c1ccc(F)cc1, COC(=O)c1[c]cc(F)cc1 + [H], 4.944
cyano: COC(=O)c1ccc(C#N)cc1, COC(=O)c1[c]cc(C#N)cc1 + [H], 4.961

chloro: COC(CCl)(OC)SC, COC([CH]Cl)(OC)SC + [H], 4.179
methylsulfinyl: COC(CS(C)=O)(OC)SC, COC([CH]S(C)=O)(OC)SC + [H], 4.240
trifluoromethoxy: COC(COC(F)(F)F)(OC)SC, COC([CH]OC(F)(F)F)(OC)SC + [H], 4.251
benzyl: COC(CCc1ccccc1)(OC)SC, COC([CH]Cc1ccccc1)(OC)SC + [H], 4.267
cyanomethyl: COC(CCC#N)(OC)SC, COC([CH]CC#N)(OC)SC + [H], 4.334
methylsulfonyl: COC(CS(C)(=O)=O)(OC)SC, COC([CH]S(C)(=O)=O)(OC)SC + [H], 4.336
H: COC(C)(OC)SC, [CH2]C(OC)(OC)SC + [H], 4.483

silyl: COCc1ccc([SiH3])cc1, COCc1[c]cc([SiH3])cc1 + [H], 4.875
4-methylphenyl: COCc1ccc(-c2ccc(C)cc2)cc1, COCc1[c]cc(-c2ccc(C)cc2)cc1 + [H], 4.880
H: COCc1ccccc1, COCc1[c]cccc1 + [H], 4.884
methylsulfinyl: COCc1ccc(S(C)=O)cc1, COCc1[c]cc(S(C)=O)cc1 + [H], 4.885
2-oxopropyl: COCc1ccc(CC(C)=O)cc1, COCc1[c]cc(CC(C)=O)cc1 + [H], 4.888
methyl: COCc1ccc(C)cc1, COCc1[c]cc(C)cc1 + [H], 4.889
trifluoromethoxy: COCc1ccc(OC(F)(F)F)cc1, COCc1[c]cc(OC(F)(F)F)cc1 + [H], 4.906
nitro: COCc1ccc([N+](=O)[O-])cc1, COCc1[c]cc([N+](=O)[O-])cc1 + [H], 4.910